## Calculated tautomers (isolated molecules, 298.15 K, ±0.4 to 0.9 kcal/mol)

{"tautomer_a": "CS(=O)(=O)NC(CO)C(=O)O", "tautomer_b": "CS(=O)(=O)NC(CO)=C(O)O", "delta_h_a_to_b_kcal_per_mol": 17.7, "delta_g_a_to_b_kcal_per_mol": 17.8, "b_at_equilibrium": "<1"}
{"tautomer_a": "COC(=O)C1CCC(F)C(N)C1", "tautomer_b": "COC(O)=C1CCC(F)C(N)C1", "delta_h_a_to_b_kcal_per_mol": 27.4, "delta_g_a_to_b_kcal_per_mol": 26.9, "b_at_equilibrium": "<1"}
{"tautomer_a": "NC(=O)c1c[nH]c2cc(C(F)(F)F)ccc12", "tautomer_b": "NC(=O)C1C=Nc2cc(C(F)(F)F)ccc21", "delta_h_a_to_b_kcal_per_mol": 13.6, "delta_g_a_to_b_kcal_per_mol": 13.4, "b_at_equilibrium": "<1"}
{"tautomer_a": "NC(=O)c1c[nH]c2cc(C(F)(F)F)ccc12", "tautomer_b": "N=C(O)c1c[nH]c2cc(C(F)(F)F)ccc12", "delta_h_a_to_b_kcal_per_mol": 11.2, "delta_g_a_to_b_kcal_per_mol": 11.3, "b_at_equilibrium": "<1"}
{"tautomer_a": "NC(=O)c1c[nH]c2cc(C(F)(F)F)ccc12", "tautomer_b": "N=C(O)C1C=Nc2cc(C(F)(F)F)ccc21", "delta_h_a_to_b_kcal_per_mol": 25.6, "delta_g_a_to_b_kcal_per_mol": 25.7, "b_at_equilibrium": "<1"}
{"tautomer_a": "NC(=O)c1c[nH]c2cc(C(F)(F)F)ccc12", "tautomer_b": "NC(O)=C1C=Nc2cc(C(F)(F)F)ccc21", "delta_h_a_to_b_kcal_per_mol": 21.9, "delta_g_a_to_b_kcal_per_mol": 21.7, "b_at_equilibrium": "<1"}
{"tautomer_a": "NC(=O)C(O)C(=O)OCC1CC1", "tautomer_b": "N=C(O)C(O)=C(O)OCC1CC1", "delta_h_a_to_b_kcal_per_mol": 26.3, "delta_g_a_to_b_kcal_per_mol": 26.0, "b_at_equilibrium": "<1"}
{"tautomer_a": "NC(=O)C(O)C(=O)OCC1CC1", "tautomer_b": "NC(=O)C(O)=C(O)OCC1CC1", "delta_h_a_to_b_kcal_per_mol": 12.9, "delta_g_a_to_b_kcal_per_mol": 12.6, "b_at_equilibrium": "<1"}
{"tautomer_a": "NC(=O)C(O)C(=O)OCC1CC1", "tautomer_b": "N=C(O)C(O)C(=O)OCC1CC1", "delta_h_a_to_b_kcal_per_mol": 13.2, "delta_g_a_to_b_kcal_per_mol": 13.2, "b_at_equilibrium": "<1"}
{"tautomer_a": "NC(=O)C(O)C(=O)OCC1CC1", "tautomer_b": "NC(O)C(=O)C(=O)OCC1CC1", "delta_h_a_to_b_kcal_per_mol": 21.3, "delta_g_a_to_b_kcal_per_mol": 20.5, "b_at_equilibrium": "<1"}
{"tautomer_a": "Sc1ccc(S)cc1", "tautomer_b": "S=C1C=CC(S)=CC1", "delta_h_a_to_b_kcal_per_mol": 24.9, "delta_g_a_to_b_kcal_per_mol": 25.7, "b_at_equilibrium": "<1"}
{"tautomer_a": "Sc1ccc(S)cc1", "tautomer_b": "S=C1C=CC(=S)CC1", "delta_h_a_to_b_kcal_per_mol": 22.9, "delta_g_a_to_b_kcal_per_mol": 24.7, "b_at_equilibrium": "<1"}
{"tautomer_a": "O=[N+]([O-])CC(c1cnno1)c1cccc2ccccc12", "tautomer_b": "[O-][N+](O)=CC(c1cnno1)c1cccc2ccccc12", "delta_h_a_to_b_kcal_per_mol": 11.1, "delta_g_a_to_b_kcal_per_mol": 11.1, "b_at_equilibrium": "<1"}